Vibrations, computed (isolated molecules, harmonic)

COC(=O)c1cccc(C(=O)CN)c1, C10H11NO3:

Frequencies (harmonic, cm-1): 35, 51, 72, 90, 104, 142, 162, 188, 204, 214, 294, 329, 340, 357, 422, 440, 448, 523, 583, 661, 697, 712, 766, 791, 840, 874, 907, 943, 951, 980, 999, 1017, 1020, 1021, 1106, 1140, 1164, 1174, 1181, 1186, 1224, 1243, 1314, 1340, 1348, 1387, 1399, 1455, 1470, 1480, 1496, 1508, 1523, 1635, 1650, 1680, 1748, 1782, 3038, 3068, 3081, 3151, 3183, 3195, 3210, 3216, 3223, 3506, 3580
Zero-point energy: 124.7 kcal/mol
Entropy at 298.15 K (vibrations below 60 cm^-1 counted as 60): 491.3 J/(mol K)
Rotational constants (GHz): 1.115, 0.396, 0.294

CSCc1ncn(C(F)(F)/C=N\O)n1, C6H8F2N4OS:

Frequencies (harmonic, cm-1): 22, 34, 52, 70, 99, 120, 151, 186, 199, 245, 279, 318, 337, 368, 412, 426, 497, 529, 580, 650, 665, 703, 732, 779, 795, 812, 850, 868, 882, 951, 981, 998, 1012, 1029, 1110, 1157, 1178, 1231, 1254, 1269, 1317, 1337, 1360, 1378, 1395, 1449, 1458, 1474, 1490, 1493, 1561, 1708, 3043, 3078, 3133, 3145, 3146, 3229, 3288, 3835
Zero-point energy: 97.4 kcal/mol
Entropy at 298.15 K (vibrations below 60 cm^-1 counted as 60): 498.3 J/(mol K)
Rotational constants (GHz): 1.082, 0.405, 0.350